Computed reaction energies (gas phase, 298.15 K, machine-learned potential, ±2 kJ/mol)

reaction	heat of reaction (kJ/mol)	ΔG (kJ/mol)
C#CCOC(=O)NC + chlorine (ClCl) → C#CCOC(=O)NCCl + hydrogen chloride (Cl)	-125.2	-118.4
C#CCOC(=O)NC + hydrogen ([H][H]) → C=CCOC(=O)NC	-180.2	-142.6
C#CCOC(=O)NC + water (O) → hydroxymethylacetylene (C#CCO) + CNC(=O)O	10.2	5.0
C#CCOC(=O)NC + water (O) → C#CCOC(=O)O + methylamine (CN)	39.4	38.7
C#CCOC(=O)NC + methane (C) → acetylene (C#C) + CCOC(=O)NC	10.1	11.3
C#CCOC(=O)NC + chlorine (ClCl) → C#CC(Cl)OC(=O)NC + hydrogen chloride (Cl)	-114.6	-111.9
C#CCOC(=O)NC + methane (C) → propyne (C#CC) + CNC(=O)OC	1.3	-3.8
[N-]=[N+]=NCS + acetylene (C#C) → SCn1ccnn1	-271.0	-218.8
[N-]=[N+]=NCS + chlorine (ClCl) → [N-]=[N+]=NC(S)Cl + hydrogen chloride (Cl)	-114.2	-111.5
[N-]=[N+]=NCS + hydrogen ([H][H]) → NCS + nitrogen (N#N)	-327.3	-334.6